## Conformers (calculated, isolated molecules, atoms numbered as in the SMILES, hydrogens last, ±0.4 kJ/mol)

### C#C/C=C/C=C/C=C\[SiH3]

conformer: shape | ΔE (kJ/mol)
- 1: C3-C4-C5-C6 -180°; C5-C6-C7-C8 -179° | 0.0
- 2: C3-C4-C5-C6 -180°; C5-C6-C7-C8 36° | 12.0
- 3: C3-C4-C5-C6 -25°; C5-C6-C7-C8 179° | 13.5
- 4: C3-C4-C5-C6 -30°; C5-C6-C7-C8 -37° | 25.4
- 5: C3-C4-C5-C6 -25°; C5-C6-C7-C8 37° | 27.3

### C#C/C=C/C=C\C=C/[SiH3]

- 1: C3-C4-C5-C6 180°; C5-C6-C7-C8 -178° | 0.0
- 2: C3-C4-C5-C6 173°; C5-C6-C7-C8 -50° | 10.3
- 3: C3-C4-C5-C6 -39°; C5-C6-C7-C8 171° | 14.0